Reaction enthalpies from bond strengths (computed, gas phase, 298.15 K, bond dissociation enthalpies in kJ/mol, ±2 kJ/mol):

O=C(O)c1coc(C2CC2)n1 + O -> O=C(O)c1coc(O)n1 + C1CC1: ΔH 50.6 kJ/mol
  broken: C-C in O=C(O)c1coc(C2CC2)n1 522.1, O-H in O 496.4
  formed: C-O in O=C(O)c1coc(O)n1 513.2, C-H in C1CC1 454.7